Reaction energies, calculated (isolated molecules, 298.15 K, ±0.6 kcal/mol)

reaction,reaction enthalpy (kcal/mol),Gibbs energy of reaction (kcal/mol)
CC(=O)c1cncc(O)c1 + [H][H] = CC(O)c1cncc(O)c1,-12.5,-3.7
CC(=O)c1cncc(O)c1 + ClCl = O=C(CCl)c1cncc(O)c1 + Cl,-23.5,-22.8
CN(C)CC(S)C(=O)NC[N+](=O)[O-] + 3 [H][H] = CN(C)CC(S)C(=O)NCN + 2 O,-104.1,-101.2
CN(C)CC(S)C(=O)NC[N+](=O)[O-] + C = CC(=O)NC[N+](=O)[O-] + CN(C)CCS,6.4,2.3
N#CC(O)C(O)C=O + CN = CN=CC(O)C(O)C#N + O,-8.2,-6.9
N#CC(O)C(O)C=O = N#CC(O)C(=O)C=O + [H][H],24.5,15.1
CSCC(C)(C)N + ClCl = CSCC(C)(N)CCl + Cl,-28.6,-27.9
CSCC(C)(C)N + ClCl = CC(C)(N)CSCCl + Cl,-27.5,-27.0
C#Cc1ccnc(CN)c1 + ClCl = C#Cc1ccnc(CN)c1Cl + Cl,-27.8,-27.3
C=CCOc1cccc(N(C)C)c1 + ClCl = C=CCOc1cccc(N(C)CCl)c1 + Cl,-33.1,-32.3
C=CCOc1cccc(N(C)C)c1 + ClCl = C=CC(Cl)Oc1cccc(N(C)C)c1 + Cl,-31.7,-30.6
ClC1CCSCS1 = C1=CSCSC1 + Cl,13.5,2.3
ClC1CCSCS1 + OO = O=S1CCC(Cl)SC1 + O,-51.7,-50.3
O=[N+]([O-])CCCCS + ClCl = O=[N+]([O-])C(Cl)CCCS + Cl,-24.6,-24.3
O=[N+]([O-])CCCCS + ClCl = O=[N+]([O-])CC(Cl)CCS + Cl,-28.4,-28.0
OCc1cc2cccc(F)c2[nH]1 + O[N+](=O)[O-] = O=[N+]([O-])c1c(CO)[nH]c2c(F)cccc12 + O,-32.3,-30.6
OCc1cc2cccc(F)c2[nH]1 + ClCl = OCc1cc2ccc(Cl)c(F)c2[nH]1 + Cl,-26.7,-26.2
NC(=O)NC(=O)O + O = N + O=C(O)NC(=O)O,3.9,4.6
NC(=O)NC(=O)O + CO = COC(=O)NC(N)=O + O,-4.8,-3.8
c1ccc(CCCCCC2CC2)cc1 + C = CCCCCC1CC1 + Cc1ccccc1,3.3,-1.2
c1ccc(CCCCCC2CC2)cc1 + ClCl = ClC(CCc1ccccc1)CCC1CC1 + Cl,-31.7,-31.4